# Computed reaction energies (gas phase, 298.15 K, machine-learned potential, ±2 kJ/mol)

{"reaction": "O=C1OCC1C(Cl)Cl + Cl → O=C1OCC1CCl + ClCl", "type": "reverse of the chlorination of a saturated carbon", "reaction_enthalpy_kj_per_mol": 109, "gibbs_energy_of_reaction_kj_per_mol": 105}
{"reaction": "O=C1OCC1(Cl)CF + Cl → O=C1OCC1CF + ClCl", "type": "reverse of the chlorination of a saturated carbon", "reaction_enthalpy_kj_per_mol": 110, "gibbs_energy_of_reaction_kj_per_mol": 108}
{"reaction": "O=C1OCC1Cc1ccc([N+](=O)[O-])cc1 + O → O=C1OCC1Cc1ccccc1 + O[N+](=O)[O-]", "type": "reverse of the nitration of the aromatic ring with nitric acid", "reaction_enthalpy_kj_per_mol": 126, "gibbs_energy_of_reaction_kj_per_mol": 120}
{"reaction": "O=C1OCC1(F)Cl + Cl → O=C1OCC1F + ClCl", "type": "reverse of the chlorination of a saturated carbon", "reaction_enthalpy_kj_per_mol": 117, "gibbs_energy_of_reaction_kj_per_mol": 115}
{"reaction": "O=C1OCC1(O)Cl + Cl → O=C1OCC1O + ClCl", "type": "reverse of the chlorination of a saturated carbon", "reaction_enthalpy_kj_per_mol": 129, "gibbs_energy_of_reaction_kj_per_mol": 125}
{"reaction": "O=C1OC(Cl)C1Oc1ccccc1 + Cl → O=C1OCC1Oc1ccccc1 + ClCl", "type": "reverse of the chlorination of a saturated carbon", "reaction_enthalpy_kj_per_mol": 121, "gibbs_energy_of_reaction_kj_per_mol": 118}
{"reaction": "O=C1OCC1(S)Cl + Cl → O=C1OCC1S + ClCl", "type": "reverse of the chlorination of a saturated carbon", "reaction_enthalpy_kj_per_mol": 108, "gibbs_energy_of_reaction_kj_per_mol": 106}
{"reaction": "O=C1OC(Cl)C1[SiH3] + Cl → O=C1OCC1[SiH3] + ClCl", "type": "reverse of the chlorination of a saturated carbon", "reaction_enthalpy_kj_per_mol": 126, "gibbs_energy_of_reaction_kj_per_mol": 123}